## Conformers of CC(=O)CC(=S)OCC(F)F (computed, isolated molecules, atoms numbered as in the SMILES, hydrogens last, ±0.4 kJ/mol)

{"conformer": "1", "shape": "C1-C2-C4-C5 -177°; C2-C4-C5-S6 102°; C4-C5-O7-C8 175°; C5-O7-C8-C9 -174°; O7-C8-C9-F10 -67°", "delta_e_kj_per_mol": 0.0}
{"conformer": "2", "shape": "C1-C2-C4-C5 -180°; C2-C4-C5-S6 -98°; C4-C5-O7-C8 -170°; C5-O7-C8-C9 85°; O7-C8-C9-F10 -174°", "delta_e_kj_per_mol": 0.5}
{"conformer": "3", "shape": "C1-C2-C4-C5 179°; C2-C4-C5-S6 103°; C4-C5-O7-C8 174°; C5-O7-C8-C9 87°; O7-C8-C9-F10 178°", "delta_e_kj_per_mol": 2.1}
{"conformer": "4", "shape": "C1-C2-C4-C5 37°; C2-C4-C5-S6 -117°; C4-C5-O7-C8 -178°; C5-O7-C8-C9 172°; O7-C8-C9-F10 -68°", "delta_e_kj_per_mol": 2.4}
{"conformer": "5", "shape": "C1-C2-C4-C5 -180°; C2-C4-C5-S6 -100°; C4-C5-O7-C8 -174°; C5-O7-C8-C9 -180°; O7-C8-C9-F10 -68°", "delta_e_kj_per_mol": 3.1}